Calculated tautomeric equilibria (gas phase, 298.15 K, ±0.4 to 0.8 kcal/mol)

| tautomer A | tautomer B | ΔH (A to B) (kcal/mol) | ΔG (A to B) (kcal/mol) |
| --- | --- | --- | --- |
| C#CCC1COC(O)=C1c1ccc(C#N)cc1 | C#CCC1COC(=O)C1c1ccc(C#N)cc1 | -17.4 | -17.1 |
| C#CCC1COC(O)=C1c1ccccc1 | C#CCC1COC(=O)C1c1ccccc1 | -18.9 | -18.6 |
| C=C(C)C1=C(O)OCC1CC | C=C(C)C1C(=O)OCC1CC | -19.2 | -19.3 |
| C=C(C)C1=C(O)OCC1[SiH3] | C=C(C)C1C(=O)OCC1[SiH3] | -19.2 | -19.2 |
| C=C(C)C1=C(O)OCC1 | C=C(C)C1CCOC1=O | -18.4 | -18.2 |
| C=C(C)C1COC(O)=C1CC | C=C(C)C1COC(=O)C1CC | -22.6 | -21.6 |
| C=C(C)C1COC(O)=C1F | C=C(C)C1COC(=O)C1F | -26.6 | -26.0 |
| C=C(C)C1COC(O)=C1c1ccc([N+](=O)[O-])cc1 | C=C(C)C1COC(=O)C1c1ccc([N+](=O)[O-])cc1 | -15.7 | -15.6 |
| C=CC1=C(O)OCC1c1cccs1 | C=CC1C(=O)OCC1c1cccs1 | -16.8 | -16.5 |
| C=CC1=C(O)OCC1 | C=CC1CCOC1=O | -17.5 | -17.0 |
| C=CC1C=C(O)OC1 | C=CC1COC(=O)C1 | -24.3 | -23.8 |
| C=CC1COC(O)=C1C(F)F | C=CC1COC(=O)C1C(F)F | -21.4 | -21.1 |